Conformers (computed, isolated molecules, atoms numbered as in the SMILES, hydrogens last, from a machine-learned potential, ±0.4 kJ/mol):

COC(=O)/C=C/C=C/c1cccs1:

conformer: shape | energy above the lowest (kJ/mol)
1: C1-O2-C3-O4 0°; O2-C3-C5-C6 -180°; C5-C6-C7-C8 -180°; C7-C8-C9-C10 180° | 0.00
2: C1-O2-C3-O4 0°; O2-C3-C5-C6 0°; C5-C6-C7-C8 180°; C7-C8-C9-C10 -179° | 2.88
3: C1-O2-C3-O4 0°; O2-C3-C5-C6 180°; C5-C6-C7-C8 -180°; C7-C8-C9-C10 0° | 4.69
4: C1-O2-C3-O4 0°; O2-C3-C5-C6 -1°; C5-C6-C7-C8 -179°; C7-C8-C9-C10 0° | 7.33
5: C1-O2-C3-O4 1°; O2-C3-C5-C6 -179°; C5-C6-C7-C8 24°; C7-C8-C9-C10 -178° | 14.09

COC(=O)/C=C/C=C\c1cccs1:

1: C1-O2-C3-O4 0°; O2-C3-C5-C6 178°; C5-C6-C7-C8 -173°; C7-C8-C9-C10 31° | 0.00
2: C1-O2-C3-O4 -1°; O2-C3-C5-C6 -1°; C5-C6-C7-C8 -173°; C7-C8-C9-C10 32° | 2.61

COC(=O)/C=C\C=C/c1cccs1:

1: C1-O2-C3-O4 0°; O2-C3-C5-C6 -178°; C5-C6-C7-C8 -169°; C7-C8-C9-C10 33° | 0.00
2: C1-O2-C3-O4 0°; O2-C3-C5-C6 -4°; C5-C6-C7-C8 170°; C7-C8-C9-C10 -34° | 6.73

COC(=O)/C=C\C=C\c1cccs1:

1: C1-O2-C3-O4 0°; O2-C3-C5-C6 180°; C5-C6-C7-C8 180°; C7-C8-C9-C10 -180° | 0.00
2: C1-O2-C3-O4 0°; O2-C3-C5-C6 180°; C5-C6-C7-C8 180°; C7-C8-C9-C10 0° | 3.20
3: C1-O2-C3-O4 0°; O2-C3-C5-C6 0°; C5-C6-C7-C8 179°; C7-C8-C9-C10 180° | 6.42
4: C1-O2-C3-O4 0°; O2-C3-C5-C6 1°; C5-C6-C7-C8 -180°; C7-C8-C9-C10 0° | 11.10
5: C1-O2-C3-O4 0°; O2-C3-C5-C6 -180°; C5-C6-C7-C8 0°; C7-C8-C9-C10 180° | 22.18

OB(O)/C=C\OC[SiH3]:

1: H9-O1-B2-O3 0°; O1-B2-O3-H10 180°; O1-B2-C4-C5 -179°; C4-C5-O6-C7 -173°; C5-O6-C7-Si8 -172° | 0.00
2: H9-O1-B2-O3 -179°; O1-B2-O3-H10 -180°; O1-B2-C4-C5 -179°; C4-C5-O6-C7 172°; C5-O6-C7-Si8 -79° | 12.94
3: H9-O1-B2-O3 0°; O1-B2-O3-H10 -180°; O1-B2-C4-C5 2°; C4-C5-O6-C7 -176°; C5-O6-C7-Si8 79° | 23.70
4: H9-O1-B2-O3 0°; O1-B2-O3-H10 0°; O1-B2-C4-C5 179°; C4-C5-O6-C7 -178°; C5-O6-C7-Si8 179° | 30.21

CC(=O)OCC(=O)OO:

1: C1-C2-O4-C5 -175°; C2-O4-C5-C6 72°; O4-C5-C6-O7 11°; C5-C6-O8-O9 -177°; C6-O8-O9-H15 -3°; hydrogen bond O9-H···O7 1.86 Å | 0.00
2: C1-C2-O4-C5 -179°; C2-O4-C5-C6 72°; O4-C5-C6-O7 -168°; C5-C6-O8-O9 179°; C6-O8-O9-H15 0°; hydrogen bond O9-H···O7 1.85 Å | 1.89
3: C1-C2-O4-C5 -179°; C2-O4-C5-C6 -174°; O4-C5-C6-O7 -174°; C5-C6-O8-O9 179°; C6-O8-O9-H15 0°; hydrogen bond O9-H···O7 1.84 Å | 7.96
4: C1-C2-O4-C5 180°; C2-O4-C5-C6 -180°; O4-C5-C6-O7 -5°; C5-C6-O8-O9 179°; C6-O8-O9-H15 0°; hydrogen bond O9-H···O7 1.86 Å | 8.36